Reaction thermochemistry (calculated, gas phase, 298.15 K, machine-learned potential, ±3 kJ/mol)

reaction	type	reaction enthalpy (kJ/mol)	ΔG (kJ/mol)
OCc1ccnc(Br)n1 + ClCl → OCc1cc(Cl)nc(Br)n1 + Cl	chlorination of the aromatic ring	-124.1	-121.9
OCc1ccnc(Br)n1 + Cl → OCc1ccnc(Cl)n1 + Br	exchange of bromine for chlorine	0.7	0.8
OCc1ccnc(Br)n1 → O=Cc1ccnc(Br)n1 + [H][H]	loss of hydrogen from the alcohol	82.7	46.9
OCc1ccnc(C(F)(F)F)n1 + ClCl → OCc1cc(Cl)nc(C(F)(F)F)n1 + Cl	chlorination of the aromatic ring	-123.2	-120.9
OCc1ccnc(C(F)(F)F)n1 + O[N+](=O)[O-] → O=[N+]([O-])c1cnc(C(F)(F)F)nc1CO + O	nitration of the aromatic ring with nitric acid	-94.6	-86.9
OCc1ccnc(C(F)(F)F)n1 → O=Cc1ccnc(C(F)(F)F)n1 + [H][H]	loss of hydrogen from the alcohol	82.9	47.2
OCc1ccnc(C2CC2)n1 + O[N+](=O)[O-] → O=[N+]([O-])c1cc(CO)nc(C2CC2)n1 + O	nitration of the aromatic ring with nitric acid	-111.7	-106.0
OCc1ccnc(C2CC2)n1 + [H][H] → CC(C)c1nccc(CO)n1	opening of the three-membered ring with hydrogen	-147.4	-114.7
OCc1ccnc(C2CC2)n1 + ClCl → OCc1ccnc(C2(Cl)CC2)n1 + Cl	chlorination of a saturated carbon	-108.8	-104.7
OCc1ccnc(C2CC2)n1 + O[N+](=O)[O-] → O=[N+]([O-])c1cnc(C2CC2)nc1CO + O	nitration of the aromatic ring with nitric acid	-107.7	-99.6
OCc1ccnc(CO)n1 + O[N+](=O)[O-] → O=[N+]([O-])c1cnc(CO)nc1CO + O	nitration of the aromatic ring with nitric acid	-100.5	-92.8
OCc1ccnc(CO)n1 → O=Cc1nccc(CO)n1 + [H][H]	loss of hydrogen from the alcohol	93.6	57.5
OCc1ccnc(CO)n1 + ClCl → OCc1ccnc(C(O)Cl)n1 + Cl	chlorination of a saturated carbon	-133.1	-129.1
OCc1ccnc(CO)n1 → O=Cc1ccnc(CO)n1 + [H][H]	loss of hydrogen from the alcohol	82.4	46.7
OCc1nccc(-c2ccccc2)n1 + ClCl → OC(Cl)c1nccc(-c2ccccc2)n1 + Cl	chlorination of a saturated carbon	-135.6	-131.1
OCc1nccc(-c2ccccc2)n1 + ClCl → OCc1nccc(-c2ccc(Cl)cc2)n1 + Cl	chlorination of the aromatic ring	-122.2	-120.1
OCc1nccc(-c2ccccc2)n1 → O=Cc1nccc(-c2ccccc2)n1 + [H][H]	loss of hydrogen from the alcohol	93.7	57.2
OCc1nccc(-c2ccccc2)n1 + O[N+](=O)[O-] → O=[N+]([O-])c1cnc(CO)nc1-c1ccccc1 + O	nitration of the aromatic ring with nitric acid	-90.0	-84.6
OCc1nccc(Cl)n1 + O[N+](=O)[O-] → O=[N+]([O-])c1cnc(CO)nc1Cl + O	nitration of the aromatic ring with nitric acid	-81.2	-76.2
OCc1nccc(Cl)n1 + O[N+](=O)[O-] → O=[N+]([O-])c1cc(Cl)nc(CO)n1 + O	nitration of the aromatic ring with nitric acid	-103.3	-98.2
OCc1nccc(Cl)n1 → O=Cc1nccc(Cl)n1 + [H][H]	loss of hydrogen from the alcohol	96.8	60.4
OCc1nccc(Cl)n1 + ClCl → OC(Cl)c1nccc(Cl)n1 + Cl	chlorination of a saturated carbon	-131.9	-128.1